Bond lengths and angles, computed (isolated molecules, atoms numbered as in the SMILES, hydrogens last):

**CC(=O)Oc1nc(S(C)(=O)=O)cs1**

bond: length (Å)
C1-C2: 1.492
C2=O3: 1.192
C2-O4: 1.388
O4-C5: 1.360
C5:N6: 1.289
N6:C7: 1.372
C7-S8: 1.762
S8-C9: 1.761
S8=O10: 1.429
S8=O11: 1.433
C7:C12: 1.360
C12:S13: 1.711
S13:C5: 1.728
C1-H14: 1.088
C1-H15: 1.088
C1-H16: 1.083
C9-H17: 1.088
C9-H18: 1.086
C9-H19: 1.086
C12-H20: 1.076

angle: value (degrees)
C1-C2-O3: 128.0
C1-C2-O4: 109.6
O3-C2-O4: 122.4
C2-O4-C5: 115.4
O4-C5-N6: 123.6
O4-C5-S13: 119.9
N6-C5-S13: 116.5
C5-N6-C7: 108.5
N6-C7-S8: 119.9
N6-C7-C12: 117.2
S8-C7-C12: 122.8
C7-S8-C9: 102.4
C7-S8-O10: 108.7
C7-S8-O11: 106.1

**C=C/C=C/OCC(C)C**

bond: length (Å)
C1=C2: 1.339
C2-C3: 1.451
C3=C4: 1.343
C4-O5: 1.348
O5-C6: 1.421
C6-C7: 1.514
C7-C8: 1.523
C7-C9: 1.522
C1-H10: 1.079
C1-H11: 1.082
C2-H12: 1.085
C3-H13: 1.081
C4-H14: 1.082
C6-H15: 1.096
C6-H16: 1.094
C7-H17: 1.093
C8-H18: 1.092
C8-H19: 1.089
C8-H20: 1.090
C9-H21: 1.092
C9-H22: 1.088
C9-H23: 1.090

angle: value (degrees)
C1-C2-C3: 124.4
C2-C3-C4: 120.9
C3-C4-O5: 128.0
C4-O5-C6: 116.3
O5-C6-C7: 108.7
C6-C7-C8: 109.2
C6-C7-C9: 111.2
C8-C7-C9: 111.2

**C=C/C=C\OCC(C)C**

bond: length (Å)
C1=C2: 1.339
C2-C3: 1.450
C3=C4: 1.340
C4-O5: 1.356
O5-C6: 1.423
C6-C7: 1.520
C7-C8: 1.523
C7-C9: 1.522
C1-H10: 1.080
C1-H11: 1.082
C2-H12: 1.083
C3-H13: 1.081
C4-H14: 1.085
C6-H15: 1.095
C6-H16: 1.090
C7-H17: 1.094
C8-H18: 1.092
C8-H19: 1.089
C8-H20: 1.090
C9-H21: 1.092
C9-H22: 1.090
C9-H23: 1.088

angle: value (degrees)
C1-C2-C3: 123.7
C2-C3-C4: 124.0
C3-C4-O5: 122.2
C4-O5-C6: 114.3
O5-C6-C7: 112.8
C6-C7-C8: 109.2
C6-C7-C9: 110.9
C8-C7-C9: 111.5

**COCO[SiH2]c1ccc(F)cc1**

bond: length (Å)
C1-O2: 1.419
O2-C3: 1.394
C3-O4: 1.405
O4-Si5: 1.649
Si5-C6: 1.856
C6:C7: 1.400
C7:C8: 1.391
C8:C9: 1.382
C9-F10: 1.342
C9:C11: 1.384
C11:C12: 1.389
C12:C6: 1.402
C1-H13: 1.090
C1-H14: 1.093
C1-H15: 1.085
C3-H16: 1.090
C3-H17: 1.092
Si5-H18: 1.472
Si5-H19: 1.478
C7-H20: 1.083
C8-H21: 1.080
C11-H22: 1.080
C12-H23: 1.082

angle: value (degrees)
C1-O2-C3: 112.6
O2-C3-O4: 112.5
C3-O4-Si5: 121.0
O4-Si5-C6: 114.0
Si5-C6-C7: 120.3
Si5-C6-C12: 121.6
C7-C6-C12: 118.0
C6-C7-C8: 121.6
C7-C8-C9: 118.1
C8-C9-F10: 118.8
C8-C9-C11: 122.5
F10-C9-C11: 118.7
C9-C11-C12: 118.3
C11-C12-C6: 121.4

**COC/C=N\C(C)=O**

bond: length (Å)
C1-O2: 1.422
O2-C3: 1.397
C3-C4: 1.508
C4=N5: 1.263
N5-C6: 1.406
C6-C7: 1.503
C6=O8: 1.209
C1-H9: 1.092
C1-H10: 1.085
C1-H11: 1.090
C3-H12: 1.094
C3-H13: 1.096
C4-H14: 1.090
C7-H15: 1.085
C7-H16: 1.088
C7-H17: 1.089

angle: value (degrees)
C1-O2-C3: 112.8
O2-C3-C4: 114.2
C3-C4-N5: 128.1
C4-N5-C6: 125.0
N5-C6-C7: 114.1
N5-C6-O8: 121.2
C7-C6-O8: 124.2

**CSCC(=O)/C=C/Br**

bond: length (Å)
C1-S2: 1.802
S2-C3: 1.809
C3-C4: 1.508
C4=O5: 1.215
C4-C6: 1.486
C6=C7: 1.331
C7-Br8: 1.870
C1-H9: 1.087
C1-H10: 1.087
C1-H11: 1.087
C3-H12: 1.089
C3-H13: 1.088
C6-H14: 1.081
C7-H15: 1.079

angle: value (degrees)
C1-S2-C3: 99.2
S2-C3-C4: 108.7
C3-C4-O5: 121.1
C3-C4-C6: 116.2
O5-C4-C6: 122.6
C4-C6-C7: 119.3
C6-C7-Br8: 123.0